**Conformers (computed, gas phase, atoms numbered as in the SMILES, hydrogens last, from a machine-learned potential, ±0.004 eV)**

COc1ccc([C@H]2C[C@@H]2/C=C\OC(F)(F)F)cc1:

conformer: shape, energy above the lowest (eV)
1: C1-O2-C3-C4 -179°; C5-C6-C7-C8 63°; C8-C9-C10-C11 150°; C10-C11-O12-C13 -173°; C11-O12-C13-F14 60°, 0.000
2: C1-O2-C3-C4 180°; C5-C6-C7-C8 71°; C8-C9-C10-C11 151°; C10-C11-O12-C13 -177°; C11-O12-C13-F14 -179°, 0.002
3: C1-O2-C3-C4 -179°; C5-C6-C7-C8 -120°; C8-C9-C10-C11 150°; C10-C11-O12-C13 176°; C11-O12-C13-F14 -180°, 0.005
4: C1-O2-C3-C4 -179°; C5-C6-C7-C8 -147°; C8-C9-C10-C11 -123°; C10-C11-O12-C13 168°; C11-O12-C13-F14 59°, 0.060
5: C1-O2-C3-C4 -180°; C5-C6-C7-C8 52°; C8-C9-C10-C11 -32°; C10-C11-O12-C13 168°; C11-O12-C13-F14 61°, 0.084

COc1ccc([C@H]2C[C@H]2/C=C/c2cccs2)cc1:

1: C1-O2-C3-C4 179°; C5-C6-C7-C8 -140°; C8-C9-C10-C11 -147°; C10-C11-C12-C13 -178°, 0.000
2: C1-O2-C3-C4 -179°; C5-C6-C7-C8 42°; C8-C9-C10-C11 -148°; C10-C11-C12-C13 -178°, 0.000
3: C1-O2-C3-C4 0°; C5-C6-C7-C8 -134°; C8-C9-C10-C11 -149°; C10-C11-C12-C13 179°, 0.002
4: C1-O2-C3-C4 -179°; C5-C6-C7-C8 -141°; C8-C9-C10-C11 -147°; C10-C11-C12-C13 21°, 0.042
5: C1-O2-C3-C4 0°; C5-C6-C7-C8 43°; C8-C9-C10-C11 -147°; C10-C11-C12-C13 10°, 0.044

COc1ccc([C@H]2C[C@@H]2/C=C/c2cccs2)cc1:

1: C1-O2-C3-C4 1°; C5-C6-C7-C8 -123°; C8-C9-C10-C11 146°; C10-C11-C12-C13 -180°, 0.000
2: C1-O2-C3-C4 179°; C5-C6-C7-C8 51°; C8-C9-C10-C11 145°; C10-C11-C12-C13 1°, 0.048
3: C1-O2-C3-C4 1°; C5-C6-C7-C8 52°; C8-C9-C10-C11 -93°; C10-C11-C12-C13 178°, 0.051
4: C1-O2-C3-C4 179°; C5-C6-C7-C8 56°; C8-C9-C10-C11 -95°; C10-C11-C12-C13 178°, 0.051
5: C1-O2-C3-C4 0°; C5-C6-C7-C8 45°; C8-C9-C10-C11 -89°; C10-C11-C12-C13 -10°, 0.099

COc1ccc([C@H]2C[C@@H]2/C=C\c2cccs2)cc1:

1: C1-O2-C3-C4 180°; C5-C6-C7-C8 -29°; C8-C9-C10-C11 -179°; C10-C11-C12-C13 25°, 0.000
2: C1-O2-C3-C4 179°; C5-C6-C7-C8 -146°; C8-C9-C10-C11 168°; C10-C11-C12-C13 -172°, 0.029
3: C1-O2-C3-C4 179°; C5-C6-C7-C8 -30°; C8-C9-C10-C11 -126°; C10-C11-C12-C13 -23°, 0.037
4: C1-O2-C3-C4 1°; C5-C6-C7-C8 -30°; C8-C9-C10-C11 -126°; C10-C11-C12-C13 -23°, 0.040

COc1ccc(/C=C\[C@H]2C[C@H]2C(F)(F)F)cc1:

1: C1-O2-C3-C4 -180°; C5-C6-C7-C8 -145°; C7-C8-C9-C10 169°; C10-C11-C12-F13 -93°, 0.000
2: C1-O2-C3-C4 -180°; C5-C6-C7-C8 -141°; C7-C8-C9-C10 165°; C10-C11-C12-F13 148°, 0.001
3: C1-O2-C3-C4 0°; C5-C6-C7-C8 -144°; C7-C8-C9-C10 169°; C10-C11-C12-F13 -93°, 0.001
4: C1-O2-C3-C4 1°; C5-C6-C7-C8 -146°; C7-C8-C9-C10 48°; C10-C11-C12-F13 146°, 0.061

COc1ccc(/C=C/[C@H]2C[C@H]2C(N)=O)cc1:

1: C1-O2-C3-C4 179°; C5-C6-C7-C8 -7°; C7-C8-C9-C10 148°; C10-C11-C12-N13 -163°; C11-C12-N13-H28 -14°, 0.000
2: C1-O2-C3-C4 -179°; C5-C6-C7-C8 1°; C7-C8-C9-C10 149°; C10-C11-C12-N13 -164°; C11-C12-N13-H28 -171°, 0.001
3: C1-O2-C3-C4 180°; C5-C6-C7-C8 175°; C7-C8-C9-C10 148°; C10-C11-C12-N13 -163°; C11-C12-N13-H28 -171°, 0.005
4: C1-O2-C3-C4 0°; C5-C6-C7-C8 -2°; C7-C8-C9-C10 150°; C10-C11-C12-N13 -165°; C11-C12-N13-H28 -14°, 0.005